Acidities of CC(C)(C)c1cccc([Si](C)(C)C)c1Nc1c[nH]cn1 (computed, isolated molecules, 298.15 K, from a machine-learned potential, ±0.7 kcal/mol)

ion formed: atom, deprotonation enthalpy (kcal/mol)
- CC(C)(C)c1cccc([Si](C)(C)C)c1Nc1c[n-]cn1: N, 342.3
- CC(C)(C)c1cccc([Si](C)(C)C)c1[N-]c1c[nH]cn1: N, 354.7